# Calculated conformers (gas phase, atoms numbered as in the SMILES, hydrogens last, ±0.004 eV)

## CC(C)(C#N)[C@@H]1CCc2nncnc21

conformer: shape; relative energy (eV)
1: C1-C2-C6-C7 -52°; 0.000
2: C1-C2-C6-C7 -166°; 0.002
3: C1-C2-C6-C7 -53°; 0.079
4: C1-C2-C6-C7 -67°; 0.115

## CC(C)(C#N)c1nc2cnncc2nc1S(C)(=O)=O

conformer: shape | relative energy (eV)
1: C1-C2-C6-N7 -140°; N14-C15-S16-C17 -15° | 0.000
2: C1-C2-C6-N7 4°; N14-C15-S16-C17 26° | 0.039
3: C1-C2-C6-N7 -97°; N14-C15-S16-C17 25° | 0.047
4: C1-C2-C6-N7 -4°; N14-C15-S16-C17 124° | 0.266

## CC(C)(C#N)c1nnn(Cc2ccccc2[N+](=O)[O-])c1O

1: C1-C2-C6-N7 -59°; N8-N9-C10-C11 93°; N9-C10-C11-C12 -19°; C15-C16-N17-O18 25°; N9-C20-O21-H34 179°; hydrogen bond O21-H···N5 2.15 Å | 0.000
2: C1-C2-C6-N7 -62°; N8-N9-C10-C11 83°; N9-C10-C11-C12 7°; C15-C16-N17-O18 161°; N9-C20-O21-H34 -178°; hydrogen bond O21-H···N5 2.16 Å | 0.019
3: C1-C2-C6-N7 61°; N8-N9-C10-C11 37°; N9-C10-C11-C12 -124°; C15-C16-N17-O18 -149°; N9-C20-O21-H34 177°; hydrogen bond O21-H···N5 2.16 Å | 0.057
4: C1-C2-C6-N7 61°; N8-N9-C10-C11 82°; N9-C10-C11-C12 90°; C15-C16-N17-O18 139°; N9-C20-O21-H34 -178°; hydrogen bond O21-H···N5 2.14 Å | 0.099